Deprotonation enthalpies, calculated (isolated molecules, 298.15 K, ±0.02 eV)

**NCCCc1ccc(N)cc1**

ion formed,atom,deprotonation enthalpy (eV)
[NH-]c1ccc(CCCN)cc1,N,15.848
[NH-]CCCc1ccc(N)cc1,N,16.989

**CNc1cn[nH]c1C**

ion formed,atom,deprotonation enthalpy (eV)
CNc1cn[n-]c1C,N,15.420
C[N-]c1cn[nH]c1C,N,16.217

**NC(=O)CC(O)=Cc1ccc(N)cc1**

ion formed,atom,deprotonation enthalpy (eV)
NC(=O)CC([O-])=Cc1ccc(N)cc1,O,14.481
[NH-]C(=O)CC(O)=Cc1ccc(N)cc1,N,14.788
NC(=O)[CH-]C(O)=Cc1ccc(N)cc1,C,14.945
[NH-]c1ccc(C=C(O)CC(N)=O)cc1,N,15.492